Computed geometry and vibrations (isolated molecules, Å, at the energy minimum)

COC(=O)c1nc2ccc(SC)cc2[nH]1, C10H10N2O2S:

Vibrational wavenumbers, cm⁻¹: 16, 46, 75, 93, 111, 150, 161, 170, 213, 230, 276, 309, 320, 371, 392, 437, 451, 549, 551, 625, 628, 656, 707, 736, 773, 799, 803, 832, 856, 874, 942, 972, 975, 976, 993, 1037, 1087, 1145, 1169, 1185, 1223, 1248, 1276, 1304, 1343, 1355, 1358, 1454, 1470, 1475, 1485, 1490, 1498, 1506, 1516, 1566, 1611, 1664, 1766, 3051, 3069, 3146, 3148, 3153, 3188, 3192, 3202, 3213, 3658
Zero-point energy: 119.1 kcal/mol
Entropy at 298.15 K (vibrations below 60 cm^-1 counted as 60): 498.0 J/(mol K)
Rotational constants (GHz): 2.131, 0.214, 0.199

25
COC(=O)c1nc2ccc(SC)cc2[nH]1 C10H10N2O2S
C -3.19 -1.84 4.05
O -2.32 -1.74 2.91
C -1.82 -0.53 2.72
O -2.05 0.44 3.41
C -0.92 -0.44 1.55
N -0.58 -1.40 0.72
C 0.26 -0.77 -0.18
C 0.93 -1.30 -1.29
C 1.72 -0.45 -2.03
C 1.85 0.92 -1.71
S 2.90 1.97 -2.66
C 2.17 1.77 -4.30
C 1.19 1.46 -0.61
C 0.41 0.59 0.14
N -0.36 0.77 1.26
H -2.65 -1.58 4.95
H -3.51 -2.88 4.07
H -4.04 -1.18 3.93
H 0.83 -2.35 -1.54
H 2.27 -0.84 -2.88
H 2.30 0.75 -4.66
H 2.71 2.45 -4.96
H 1.12 2.04 -4.29
H 1.28 2.51 -0.38
H -0.52 1.60 1.80

CS[C@H]1CC[C@H]([N+](=O)[O-])C1=O, C6H9NO3S:

Vibrational wavenumbers, cm⁻¹: 32, 55, 93, 119, 149, 171, 180, 248, 295, 323, 404, 471, 568, 611, 633, 707, 739, 749, 791, 838, 885, 908, 938, 981, 990, 1019, 1054, 1090, 1150, 1193, 1196, 1236, 1258, 1294, 1313, 1353, 1355, 1365, 1400, 1473, 1483, 1492, 1499, 1613, 1799, 3049, 3077, 3084, 3114, 3128, 3141, 3144, 3152, 3159
Zero-point energy: 96.6 kcal/mol
Entropy at 298.15 K (vibrations below 60 cm^-1 counted as 60): 438.8 J/(mol K)
Rotational constants (GHz): 1.965, 0.658, 0.572

20
CS[C@H]1CC[C@H]([N+](=O)[O-])C1=O C6H9NO3S
C -0.32 -2.85 -1.19
S -0.33 -2.05 0.43
C -0.96 -0.40 -0.03
C -1.05 0.46 1.22
C 0.40 0.88 1.50
C 1.07 1.00 0.14
N 1.07 2.42 -0.34
O 2.12 2.88 -0.76
O 0.00 3.02 -0.29
C 0.15 0.22 -0.84
O 0.33 0.14 -2.02
H -1.33 -2.95 -1.57
H 0.28 -2.28 -1.90
H 0.12 -3.83 -1.04
H -1.89 -0.50 -0.60
H -1.49 -0.08 2.06
H -1.66 1.33 1.01
H 0.92 0.11 2.07
H 0.46 1.81 2.07
H 2.09 0.67 0.08

CS[C@H]1CC[C@@H]([N+](=O)[O-])C1=O, C6H9NO3S:

Vibrational wavenumbers, cm⁻¹: 24, 44, 73, 142, 156, 178, 184, 244, 292, 328, 396, 485, 533, 601, 632, 701, 722, 744, 783, 854, 896, 936, 949, 982, 989, 1009, 1062, 1091, 1160, 1169, 1200, 1236, 1269, 1297, 1315, 1344, 1362, 1365, 1397, 1471, 1489, 1497, 1506, 1617, 1800, 3050, 3056, 3086, 3103, 3107, 3119, 3145, 3146, 3155
Zero-point energy: 96.5 kcal/mol
Entropy at 298.15 K (vibrations below 60 cm^-1 counted as 60): 438.8 J/(mol K)
Rotational constants (GHz): 1.538, 0.743, 0.661

20
CS[C@H]1CC[C@@H]([N+](=O)[O-])C1=O C6H9NO3S
C -1.51 -0.94 2.36
S -1.83 -0.48 0.65
C -0.33 -1.12 -0.17
C -0.40 -0.73 -1.64
C 0.06 0.74 -1.67
C 1.20 0.75 -0.67
N 1.43 2.06 0.01
O 2.59 2.44 0.10
O 0.46 2.65 0.44
C 0.84 -0.33 0.38
O 1.41 -0.49 1.42
H -1.40 -2.01 2.46
H -2.38 -0.61 2.92
H -0.62 -0.43 2.74
H -0.23 -2.19 0.03
H -1.39 -0.86 -2.06
H 0.29 -1.36 -2.21
H 0.37 1.06 -2.66
H -0.73 1.39 -1.31
H 2.16 0.47 -1.11

c1ccc(C[P@H]C2CCC2)cc1, C11H15P:

Vibrational wavenumbers, cm⁻¹: 23, 48, 65, 106, 124, 154, 233, 329, 336, 359, 410, 482, 521, 548, 628, 685, 702, 710, 756, 784, 798, 830, 854, 863, 892, 904, 931, 936, 941, 956, 986, 1004, 1019, 1034, 1034, 1050, 1088, 1120, 1143, 1173, 1198, 1200, 1211, 1235, 1253, 1256, 1259, 1268, 1284, 1304, 1331, 1361, 1470, 1482, 1488, 1489, 1514, 1532, 1631, 1653, 2368, 3046, 3049, 3053, 3061, 3067, 3101, 3110, 3120, 3133, 3169, 3173, 3186, 3194, 3207
Zero-point energy: 144.4 kcal/mol
Entropy at 298.15 K (vibrations below 60 cm^-1 counted as 60): 450.9 J/(mol K)
Rotational constants (GHz): 1.548, 0.469, 0.411

27
c1ccc(C[P@H]C2CCC2)cc1 C11H15P
C 3.65 0.17 1.04
C 3.30 1.48 0.73
C 2.22 1.73 -0.10
C 1.47 0.68 -0.64
C 0.28 0.96 -1.52
P -1.15 1.55 -0.49
C -1.61 -0.03 0.33
C -3.03 -0.11 0.95
C -3.07 -1.60 0.52
C -1.94 -1.30 -0.49
C 1.83 -0.63 -0.33
C 2.91 -0.89 0.51
H 4.50 -0.03 1.68
H 3.87 2.30 1.13
H 1.95 2.75 -0.34
H 0.00 0.07 -2.08
H 0.51 1.76 -2.23
H -2.13 1.47 -1.51
H -0.86 -0.25 1.09
H -3.75 0.48 0.37
H -3.14 0.12 2.00
H -4.01 -1.99 0.14
H -2.72 -2.25 1.33
H -2.34 -1.05 -1.47
H -1.16 -2.05 -0.61
H 1.26 -1.45 -0.74
H 3.18 -1.91 0.74

O=C(Nc1cc2cnncc2nn1)[C@H]1CCS1, C10H9N5OS:

Vibrational wavenumbers, cm⁻¹: 28, 34, 58, 79, 99, 141, 170, 175, 242, 293, 304, 378, 414, 431, 468, 472, 534, 539, 559, 600, 672, 706, 718, 729, 760, 770, 806, 820, 821, 868, 904, 909, 929, 949, 962, 966, 989, 1002, 1003, 1022, 1109, 1127, 1163, 1186, 1221, 1242, 1253, 1284, 1293, 1299, 1312, 1321, 1349, 1403, 1445, 1471, 1490, 1506, 1559, 1583, 1630, 1645, 1742, 3079, 3085, 3118, 3138, 3157, 3172, 3191, 3239, 3516
Zero-point energy: 119.6 kcal/mol
Entropy at 298.15 K (vibrations below 60 cm^-1 counted as 60): 498.7 J/(mol K)
Rotational constants (GHz): 1.354, 0.190, 0.173

26
O=C(Nc1cc2cnncc2nn1)[C@H]1CCS1 C10H9N5OS
O -0.73 -2.07 0.56
C -0.74 -1.10 1.29
N -0.53 0.18 0.87
C -0.28 0.61 -0.42
C -0.23 -0.21 -1.53
C 0.03 0.44 -2.74
C 0.14 -0.18 -4.02
N 0.39 0.47 -5.13
N 0.56 1.84 -5.10
C 0.48 2.47 -3.96
C 0.21 1.83 -2.72
N 0.14 2.57 -1.59
N -0.10 1.96 -0.47
C -0.95 -1.29 2.78
C 0.32 -1.84 3.48
C 0.74 -0.52 4.13
S -0.93 0.20 3.85
H -0.56 0.91 1.57
H -0.37 -1.27 -1.45
H 0.01 -1.25 -4.12
H 0.62 3.54 -3.98
H -1.83 -1.91 2.90
H 1.05 -2.29 2.80
H 0.04 -2.57 4.23
H 1.02 -0.57 5.18
H 1.50 0.03 3.58